**Proton affinities (computed, isolated molecules, 298.15 K, from a machine-learned potential, ±0.4 kcal/mol)**

Cc1ncno1:

ion formed    atom  proton affinity (kcal/mol)
Cc1[nH+]cno1  N     202.1
Cc1nc[nH+]o1  N     195.5

CC#CCPS:

ion formed    atom  proton affinity (kcal/mol)
CC#CC[PH2+]S  P     206.5
CC#CCP[SH2+]  S     189.3

CC=NCOC:

ion formed   atom  proton affinity (kcal/mol)
CC=[NH+]COC  N     223.3
CC=NC[OH+]C  O     197.1